## Computed electron affinities of radicals (isolated molecules, 298.15 K, machine-learned potential, ±0.6 kcal/mol)

radical: anion, electron affinity (kcal/mol)
C=CC1CCCC(C2CC2)[N]1: C=CC1CCCC(C2CC2)[N-]1, 27.0
CC(=C=O)C[NH]: CC(=C=O)C[NH-], 29.8
N#CCC=CCC[NH]: N#CCC=CCC[NH-], 31.2
CC(=O)c1nccc(C[NH])n1: CC(=O)c1nccc(C[NH-])n1, 35.3
N#C[CH]C=CCCN: N#C[CH-]C=CCCN, 39.5
NCC(CC(N)=O)C(=O)N[CH]C(N)=O: NCC(CC(N)=O)C(=O)N[CH-]C(N)=O, 42.1
[CH2]C(=O)c1nccc(CN)n1: [CH2-]C(=O)c1nccc(CN)n1, 48.0
NC[C](CC(N)=O)C(=O)NCC(N)=O: NC[C-](CC(N)=O)C(=O)NCC(N)=O, 52.6
NCC([CH]C(N)=O)C(=O)NCC(N)=O: NCC([CH-]C(N)=O)C(=O)NCC(N)=O, 56.1
[NH]CC(CC(N)=O)C(=O)NCC(N)=O: [NH-]CC(CC(N)=O)C(=O)NCC(N)=O, 63.7
C#CC[N]C(=O)OCC1CC1: C#CC[N-]C(=O)OCC1CC1, 67.5
CCNS(=O)(=O)c1cccc([O])c1: CCNS(=O)(=O)c1cccc([O-])c1, 67.8
CC[N]S(=O)(=O)c1cccc(O)c1: CC[N-]S(=O)(=O)c1cccc(O)c1, 72.4
[C]#CCNC(=O)OCC1CC1: [C-]#CCNC(=O)OCC1CC1, 76.6
[NH]C(=O)CNC(=O)C(CN)CC(N)=O: [NH-]C(=O)CNC(=O)C(CN)CC(N)=O, 82.4
[NH]C(=O)CC(CN)C(=O)NCC(N)=O: [NH-]C(=O)CC(CN)C(=O)NCC(N)=O, 85.8
NCC(CC(N)=O)C(=O)[N]CC(N)=O: NCC(CC(N)=O)C(=O)[N-]CC(N)=O, 88.6